Computed reaction energies (isolated molecules, 298.15 K, ±3 kJ/mol)

reaction: ΔH (kJ/mol); ΔG (kJ/mol)
- CON1CCNCC1 + ClCl (chlorine) ⇌ CON1CCNCC1Cl + Cl (hydrogen chloride): -141; -139
- CON1CCNCC1 + ClCl (chlorine) ⇌ ClCON1CCNCC1 + Cl (hydrogen chloride): -137; -133
- CC(C)(C)C1CC(Br)CO1 ⇌ CC(C)(C)C1C=CCO1 + Br (hydrogen bromide): 66; 19
- CC(C)(C)C1CC(Br)CO1 + N (ammonia) ⇌ CC(C)(C)C1CC(N)CO1 + Br (hydrogen bromide): 16; 19
- CC(C)(C)C1CC(Br)CO1 + ClCl (chlorine) ⇌ CC(C)(C)C1OCC(Br)C1Cl + Cl (hydrogen chloride): -118; -115
- CC(C)(C)C1CC(Br)CO1 + C (methane) ⇌ CC(C)C (isobutane) + CC1CC(Br)CO1: 20; 10
- Cc1cccc(C=CCC(C)C)c1 + ClCl (chlorine) ⇌ Cc1cccc(C=CCC(C)CCl)c1 + Cl (hydrogen chloride): -123; -118
- Cc1cccc(C=CCC(C)C)c1 + BrBr (bromine) ⇌ Cc1cccc(C(Br)C(Br)CC(C)C)c1: -110; -58
- Cc1cccc(C=CCC(C)C)c1 + [H][H] (hydrogen) ⇌ Cc1cccc(CCCC(C)C)c1: -106; -67
- Cc1cccc(C=CCC(C)C)c1 + O[N+](=O)[O-] (nitric acid) ⇌ Cc1cc(C=CCC(C)C)cc([N+](=O)[O-])c1 + O (water): -131; -124
- FN1CCC(c2ccccc2)C1 + ClCl (chlorine) ⇌ FN1CC(Cl)C(c2ccccc2)C1 + Cl (hydrogen chloride): -124; -121
- FN1CCC(c2ccccc2)C1 + ClCl (chlorine) ⇌ FN1CCC(Cl)(c2ccccc2)C1 + Cl (hydrogen chloride): -124; -118
- FN1CCC(c2ccccc2)C1 + O[N+](=O)[O-] (nitric acid) ⇌ O=[N+]([O-])c1ccc(C2CCN(F)C2)cc1 + O (water): -129; -122
- FN1CCC(c2ccccc2)C1 + ClCl (chlorine) ⇌ FN1CCC(c2cccc(Cl)c2)C1 + Cl (hydrogen chloride): -124; -120
- O=C(Nc1cnsn1)c1ccccn1 + O[N+](=O)[O-] (nitric acid) ⇌ O=C(Nc1cnsn1)c1cccc([N+](=O)[O-])n1 + O (water): -113; -107
- O=C(Nc1cnsn1)c1ccccn1 + ClCl (chlorine) ⇌ O=C(Nc1cnsn1)c1ncccc1Cl + Cl (hydrogen chloride): -94; -92
- O=C(Nc1cnsn1)c1ccccn1 + O (water) ⇌ Nc1cnsn1 + O=C(O)c1ccccn1 (2-carboxypyridine): 23; 17
- COC(=O)C(=O)CC(=O)c1ccco1 + C (methane) ⇌ CCC(=O)c1ccco1 + COC(=O)C=O: 37; 24
- COC(=O)C(=O)CC(=O)c1ccco1 + CO (methanol) ⇌ COC(=O)C(=O)CC(O)(OC)c1ccco1: -34; 22
- COC(=O)C(=O)CC(=O)c1ccco1 + ClCl (chlorine) ⇌ COC(=O)C(=O)CC(=O)c1occc1Cl + Cl (hydrogen chloride): -102; -99
- COC(=O)C(=O)CC(=O)c1ccco1 + O (water) ⇌ COC(=O)C(=O)CC(O)(O)c1ccco1: -15; 36
- C=CC(C)OCC=Cc1ccc(C#N)cc1 + Br (hydrogen bromide) ⇌ CC(Br)C(C)OCC=Cc1ccc(C#N)cc1: -76; -26
- C=CC(C)OCC=Cc1ccc(C#N)cc1 + BrBr (bromine) ⇌ CC(OCC=Cc1ccc(C#N)cc1)C(Br)CBr: -121; -67
- C=CC(C)OCC=Cc1ccc(C#N)cc1 + O[N+](=O)[O-] (nitric acid) ⇌ C=CC(C)OCC=Cc1ccc(C#N)cc1[N+](=O)[O-] + O (water): -98; -89
- C=CC(C)OCC=Cc1ccc(C#N)cc1 + ClCl (chlorine) ⇌ C=CC(C)(Cl)OCC=Cc1ccc(C#N)cc1 + Cl (hydrogen chloride): -138; -132
- Fc1nonc1C(F)F + ClCl (chlorine) ⇌ Fc1nonc1C(F)(F)Cl + Cl (hydrogen chloride): -108; -104
- CN(CCc1ccccc1)C(=O)CBr + ClCl (chlorine) ⇌ CN(CCc1ccccc1Cl)C(=O)CBr + Cl (hydrogen chloride): -125; -122
- CN(CCc1ccccc1)C(=O)CBr + ClCl (chlorine) ⇌ CN(CCc1cccc(Cl)c1)C(=O)CBr + Cl (hydrogen chloride): -123; -119
- CN(CCc1ccccc1)C(=O)CBr + N (ammonia) ⇌ CN(CCc1ccccc1)C(=O)CN + Br (hydrogen bromide): 12; 12
- CN(CCc1ccccc1)C(=O)CBr + O[N+](=O)[O-] (nitric acid) ⇌ CN(CCc1ccc([N+](=O)[O-])cc1)C(=O)CBr + O (water): -127; -119
- CC(CO)CS(C)(=O)=O + ClCl (chlorine) ⇌ CC(CO)C(Cl)S(C)(=O)=O + Cl (hydrogen chloride): -107; -104
- CC(CO)CS(C)(=O)=O ⇌ CC(C=O)CS(C)(=O)=O + [H][H] (hydrogen): 81; 41
- CC(CO)CS(C)(=O)=O + C (methane) ⇌ CCCO (1-propanol) + CCS(C)(=O)=O: 27; 13
- CC(CO)CS(C)(=O)=O + ClCl (chlorine) ⇌ CC(CO)CS(=O)(=O)CCl + Cl (hydrogen chloride): -88; -87
- CSc1ccccc1-c1ccccc1 + ClCl (chlorine) ⇌ CSc1cccc(Cl)c1-c1ccccc1 + Cl (hydrogen chloride): -117; -114
- CSc1ccccc1-c1ccccc1 + OO (hydrogen peroxide) ⇌ CS(=O)c1ccccc1-c1ccccc1 + O (water): -217; -210
- CSc1ccccc1-c1ccccc1 + O[N+](=O)[O-] (nitric acid) ⇌ CSc1ccccc1-c1ccc([N+](=O)[O-])cc1 + O (water): -128; -122
- CSc1ccccc1-c1ccccc1 + ClCl (chlorine) ⇌ ClCSc1ccccc1-c1ccccc1 + Cl (hydrogen chloride): -115; -111
- CC(=O)NC1CCCC1C(F)(F)F + ClCl (chlorine) ⇌ CC(=O)NC1CC(Cl)CC1C(F)(F)F + Cl (hydrogen chloride): -128; -127
- CC(=O)NC1CCCC1C(F)(F)F + C (methane) ⇌ CC(=O)NC1CCCC1C + FC(F)F (fluoroform): 41; 29
- CC(=O)NC1CCCC1C(F)(F)F + O (water) ⇌ CC(=O)O (acetic acid) + NC1CCCC1C(F)(F)F: 21; 14
- CC(=O)NC1CCCC1C(F)(F)F + ClCl (chlorine) ⇌ CC(=O)NC1CCC(Cl)C1C(F)(F)F + Cl (hydrogen chloride): -119; -116